**Calculated enthalpies of isomers (gas phase, 298.15 K)**

C6H10O6 (±0.5 kcal/mol):

isomer	enthalpy above the lowest of these (kcal/mol)
COC(=O)[C@@H](O)C(=O)OCCO	9.1
CC(=O)O[C@@H](O)C(=O)OCCO	0.0
CO[C@@H](O)C(=O)OCOC(C)=O	9.0
COC(=O)COC(=O)[C@@H](O)CO	6.8

C10H12N2O6S (±0.3 kcal/mol):

isomer	enthalpy above the lowest of these (kcal/mol)
COc1cc(O)cc2c1C[C@@H](S(N)(=O)=O)[C@@H]2[N+](=O)[O-]	0.0
COc1cc(O)cc2c1C[C@@H](S(N)(=O)=O)[C@H]2[N+](=O)[O-]	2.7

C12H25N3O (±0.7 kcal/mol):

isomer	enthalpy above the lowest of these (kcal/mol)
C[C@@H](N(C)C)[C@@]12CCOC[C@@H]1[C@@H](N)CCN2	23.8
CC(C)(C)[C@@H]1NC[C@@H]2[C@@H](CC[C@@H]2N)[C@@H]1NO	35.2
C[C@H]1CN[C@@H](NC[C@@H]2CCCC[C@H]2O)NC1	0.0
CC(C)(C)[C@@]1(NN)OCC[C@H]2CNCC[C@@H]21	27.4